## Calculated vibrations (gas phase, harmonic)

### Cc1ccc(CC(=O)OC(F)(F)F)cc1, C10H9F3O2

Vibrational wavenumbers, cm⁻¹: 9, 20, 24, 33, 87, 110, 146, 170, 256, 302, 359, 385, 391, 412, 431, 459, 510, 554, 586, 627, 650, 682, 717, 753, 796, 831, 853, 855, 872, 960, 963, 980, 986, 1014, 1042, 1066, 1127, 1139, 1203, 1208, 1226, 1245, 1265, 1280, 1295, 1319, 1334, 1354, 1419, 1446, 1481, 1497, 1502, 1556, 1626, 1666, 1856, 3041, 3083, 3108, 3130, 3146, 3171, 3173, 3187, 3190
Zero-point energy: 462 kJ/mol
Entropy at 298.15 K (vibrations below 60 cm^-1 counted as 60): 496.1 J/(mol K)
Rotational constants (GHz): 1.207, 0.302, 0.283

### O=C[C@H]1CCNCC[C@H]2CCCC[C@H]21, C12H21NO

Vibrational wavenumbers, cm⁻¹: 31, 53, 90, 140, 167, 200, 230, 253, 278, 308, 321, 336, 381, 396, 444, 461, 481, 517, 586, 614, 679, 731, 753, 795, 821, 836, 860, 884, 901, 918, 942, 965, 978, 988, 1021, 1048, 1055, 1066, 1072, 1105, 1109, 1122, 1153, 1156, 1181, 1199, 1205, 1225, 1259, 1272, 1288, 1295, 1303, 1318, 1320, 1344, 1353, 1369, 1373, 1381, 1385, 1388, 1390, 1404, 1411, 1426, 1428, 1454, 1475, 1484, 1492, 1492, 1496, 1499, 1503, 1512, 1514, 1778, 2898, 2936, 2948, 2972, 2980, 2993, 3016, 3017, 3021, 3029, 3036, 3053, 3063, 3067, 3071, 3073, 3077, 3082, 3094, 3105, 3571
Zero-point energy: 841 kJ/mol
Entropy at 298.15 K (vibrations below 60 cm^-1 counted as 60): 468.8 J/(mol K)
Rotational constants (GHz): 0.816, 0.631, 0.427

### O=C[C@H]1CCNCC[C@H]2CCCC[C@@H]21, C12H21NO

Vibrational wavenumbers, cm⁻¹: 54, 74, 88, 124, 137, 220, 230, 256, 288, 309, 335, 360, 377, 378, 434, 438, 470, 512, 524, 575, 600, 751, 791, 830, 839, 861, 876, 892, 899, 917, 964, 971, 986, 1009, 1011, 1065, 1073, 1081, 1095, 1102, 1109, 1123, 1132, 1169, 1181, 1186, 1220, 1229, 1243, 1260, 1272, 1284, 1301, 1311, 1314, 1332, 1338, 1363, 1370, 1374, 1380, 1386, 1391, 1395, 1401, 1409, 1416, 1434, 1484, 1486, 1489, 1494, 1495, 1506, 1506, 1510, 1530, 1777, 2875, 2945, 2948, 2961, 2999, 3012, 3019, 3020, 3023, 3032, 3039, 3058, 3059, 3065, 3068, 3073, 3074, 3079, 3087, 3114, 3557
Zero-point energy: 840 kJ/mol
Entropy at 298.15 K (vibrations below 60 cm^-1 counted as 60): 469.9 J/(mol K)
Rotational constants (GHz): 0.799, 0.647, 0.391

### O=C[C@H]1CCNCC[C@@H]2CCCC[C@@H]21, C12H21NO

Vibrational wavenumbers, cm⁻¹: 76, 99, 131, 138, 153, 198, 236, 253, 264, 303, 312, 342, 390, 405, 432, 460, 474, 503, 542, 610, 701, 726, 767, 800, 814, 859, 866, 880, 887, 926, 956, 964, 975, 984, 1027, 1036, 1050, 1076, 1083, 1095, 1109, 1112, 1148, 1161, 1173, 1194, 1208, 1244, 1252, 1264, 1271, 1289, 1297, 1310, 1334, 1342, 1352, 1361, 1370, 1373, 1380, 1388, 1390, 1397, 1412, 1422, 1428, 1433, 1476, 1484, 1486, 1490, 1494, 1504, 1506, 1508, 1515, 1779, 2893, 2955, 2965, 2986, 3002, 3005, 3014, 3019, 3023, 3026, 3044, 3053, 3059, 3063, 3072, 3072, 3077, 3078, 3082, 3087, 3568
Zero-point energy: 841 kJ/mol
Entropy at 298.15 K (vibrations below 60 cm^-1 counted as 60): 461.3 J/(mol K)
Rotational constants (GHz): 0.786, 0.692, 0.407

### COc1nc2ccc(C=O)cc2[nH]1, C9H8N2O2

Vibrational wavenumbers, cm⁻¹: 63, 118, 135, 149, 174, 209, 240, 271, 375, 384, 397, 410, 454, 562, 588, 610, 635, 713, 739, 772, 813, 835, 874, 898, 963, 977, 1007, 1019, 1083, 1138, 1152, 1190, 1221, 1244, 1255, 1308, 1326, 1381, 1431, 1463, 1479, 1494, 1501, 1512, 1536, 1606, 1637, 1686, 1747, 2929, 3067, 3152, 3176, 3185, 3203, 3214, 3682
Zero-point energy: 421 kJ/mol
Entropy at 298.15 K (vibrations below 60 cm^-1 counted as 60): 428.0 J/(mol K)
Rotational constants (GHz): 2.703, 0.415, 0.361

### Nc1ccc(/C(O)=C\C(=O)CO)cc1, C10H11NO3

Vibrational wavenumbers, cm⁻¹: 36, 44, 73, 99, 140, 180, 186, 233, 283, 317, 342, 367, 385, 415, 457, 468, 474, 508, 560, 570, 590, 635, 672, 715, 748, 759, 829, 843, 850, 852, 947, 964, 978, 1018, 1031, 1067, 1090, 1146, 1149, 1173, 1202, 1245, 1254, 1292, 1315, 1319, 1342, 1361, 1438, 1465, 1468, 1497, 1561, 1623, 1656, 1669, 1676, 1736, 3006, 3038, 3171, 3177, 3181, 3188, 3220, 3578, 3684, 3686, 3809
Zero-point energy: 521 kJ/mol
Entropy at 298.15 K (vibrations below 60 cm^-1 counted as 60): 478.2 J/(mol K)
Rotational constants (GHz): 1.241, 0.375, 0.306